## Calculated conformers of CO[C@H]1CC[C@H](N[C@]23CCCC[C@H]2NCCC3)Cc2cnncc21 (gas phase, atoms numbered as in the SMILES, hydrogens last, ±0.1 kcal/mol)

{"conformer": "1", "shape": "C1-O2-C3-C4 158°; C5-C6-N7-C8 119°; C6-N7-C8-C9 -67°", "relative_energy_kcal_per_mol": 0.00}
{"conformer": "2", "shape": "C1-O2-C3-C4 68°; C5-C6-N7-C8 74°; C6-N7-C8-C9 -90°", "relative_energy_kcal_per_mol": 0.38}
{"conformer": "3", "shape": "C1-O2-C3-C4 68°; C5-C6-N7-C8 145°; C6-N7-C8-C9 59°", "relative_energy_kcal_per_mol": 1.97}
{"conformer": "4", "shape": "C1-O2-C3-C4 70°; C5-C6-N7-C8 135°; C6-N7-C8-C9 -56°", "relative_energy_kcal_per_mol": 2.67}
{"conformer": "5", "shape": "C1-O2-C3-C4 69°; C5-C6-N7-C8 136°; C6-N7-C8-C9 -179°", "relative_energy_kcal_per_mol": 3.53}